**Reaction energies, computed (isolated molecules, 298.15 K, ±0.6 kcal/mol)**

| reaction | type | reaction enthalpy (kcal/mol) | ΔG (kcal/mol) |
| --- | --- | --- | --- |
| O=C(O)C1CC([N+](=O)[O-])OC1=O + C ⇌ CC1CC([N+](=O)[O-])OC1=O + O=CO | exchange of groups with methane | 4.9 | 3.1 |
| O=C(O)C1CC([N+](=O)[O-])OC1=O + CN ⇌ CNC(=O)C1CC([N+](=O)[O-])OC1=O + O | condensation of the acid with methylamine | -11.6 | -10.6 |
| O=C(O)C1CC([N+](=O)[O-])OC1=O + ClCl ⇌ O=C(O)C1(Cl)CC([N+](=O)[O-])OC1=O + Cl | chlorination of a saturated carbon | -20.7 | -19.3 |
| O=C(O)C1CC([N+](=O)[O-])OC1=O ⇌ O=C1CCC([N+](=O)[O-])O1 + O=C=O | loss of carbon dioxide | -9.4 | -20.0 |
| O=C(O)C1CC(c2ccccc2)OC1=O + O[N+](=O)[O-] ⇌ O=C(O)C1CC(c2cccc([N+](=O)[O-])c2)OC1=O + O | nitration of the aromatic ring with nitric acid | -27.9 | -26.4 |
| O=C(O)C1CC(c2ccccc2)OC1=O + CN ⇌ CNC(=O)C1CC(c2ccccc2)OC1=O + O | condensation of the acid with methylamine | -10.2 | -9.6 |
| O=C(O)C1CC(c2ccccc2)OC1=O + ClCl ⇌ O=C(O)C1CC(Cl)(c2ccccc2)OC1=O + Cl | chlorination of a saturated carbon | -30.2 | -29.3 |
| O=C(O)C1CC(c2ccccc2)OC1=O + O[N+](=O)[O-] ⇌ O=C(O)C1CC(c2ccc([N+](=O)[O-])cc2)OC1=O + O | nitration of the aromatic ring with nitric acid | -29.1 | -27.6 |
| O=C1CCC(C(=O)O)O1 + ClCl ⇌ O=C1CCC(Cl)(C(=O)O)O1 + Cl | chlorination of a saturated carbon | -28.1 | -27.4 |
| O=C1CCC(C(=O)O)O1 + CN ⇌ CNC(=O)C1CCC(=O)O1 + O | condensation of the acid with methylamine | -11.5 | -10.9 |
| O=C1CCC(C(=O)O)O1 ⇌ O=C1CCCO1 + O=C=O | loss of carbon dioxide | -7.8 | -18.5 |
| O=C1CCC(C(=O)O)O1 + C ⇌ CC1CCC(=O)O1 + O=CO | exchange of groups with methane | 3.7 | 1.8 |
| O=C1CCC(C2CC2)O1 + [H][H] ⇌ CC(C)C1CCC(=O)O1 | opening of the three-membered ring with hydrogen | -38.1 | -30.0 |
| O=C1CCC(C2CC2)O1 + ClCl ⇌ O=C1OC(C2CC2)CC1Cl + Cl | chlorination of a saturated carbon | -26.2 | -25.6 |
| O=C1CCC(C2CC2)O1 + ClCl ⇌ O=C1CCC(Cl)(C2CC2)O1 + Cl | chlorination of a saturated carbon | -33.1 | -32.1 |
| O=C1CCC(C2CC2)O1 + [H][H] ⇌ CCCC1CCC(=O)O1 | opening of the three-membered ring with hydrogen | -36.4 | -28.8 |
| O=C1CCC(Cc2ccccc2)O1 + O[N+](=O)[O-] ⇌ O=C1CCC(Cc2ccccc2[N+](=O)[O-])O1 + O | nitration of the aromatic ring with nitric acid | -28.2 | -26.9 |
| O=C1CCC(Cc2ccccc2)O1 + C ⇌ CC1CCC(=O)O1 + Cc1ccccc1 | exchange of groups with methane | 3.7 | 0.2 |
| O=C1CCC(Cc2ccccc2)O1 + ClCl ⇌ O=C1CCC(Cl)(Cc2ccccc2)O1 + Cl | chlorination of a saturated carbon | -32.4 | -31.9 |
| O=C1CCC(Cc2ccccc2)O1 + ClCl ⇌ O=C1OC(Cc2ccccc2)CC1Cl + Cl | chlorination of a saturated carbon | -25.7 | -25.0 |
| O=C1CCC(Cl)O1 + O ⇌ O=C1CCC(O)O1 + Cl | exchange of chlorine for hydroxyl | -1.9 | -1.3 |
| O=C1CCC(Cl)O1 + ClCl ⇌ O=C1CC(Cl)C(Cl)O1 + Cl | chlorination of a saturated carbon | -27.5 | -27.0 |
| O=C1CCC(Cl)O1 + ClCl ⇌ O=C1OC(Cl)CC1Cl + Cl | chlorination of a saturated carbon | -24.1 | -23.7 |
| O=C1CCC(Cl)O1 ⇌ O=C1CC=CO1 + Cl | loss of hydrogen chloride | 15.5 | 4.8 |
| O=C1CCC(F)O1 + ClCl ⇌ O=C1CCC(F)(Cl)O1 + Cl | chlorination of a saturated carbon | -28.4 | -27.7 |
| O=C1CCC(F)O1 + ClCl ⇌ O=C1OC(F)CC1Cl + Cl | chlorination of a saturated carbon | -24.1 | -23.6 |
| O=C1CCC(O)O1 ⇌ O=C1CC=CO1 + O | loss of water | 17.4 | 6.1 |
| O=C1CCC(O)O1 + ClCl ⇌ O=C1CCC(O)(Cl)O1 + Cl | chlorination of a saturated carbon | -31.7 | -31.0 |
| O=C1CCC(O)O1 + ClCl ⇌ O=C1CC(Cl)C(O)O1 + Cl | chlorination of a saturated carbon | -27.8 | -27.3 |
| O=C1CCC(O)O1 ⇌ O=C1CCC(=O)O1 + [H][H] | loss of hydrogen from the alcohol | 9.6 | 0.7 |
| O=C1CCC(S)O1 + ClCl ⇌ O=C1CC(Cl)C(S)O1 + Cl | chlorination of a saturated carbon | -27.7 | -27.2 |
| O=C1CCC(S)O1 + ClCl ⇌ O=C1CCC(S)(Cl)O1 + Cl | chlorination of a saturated carbon | -28.5 | -27.8 |
| O=C1CCC(c2ccccc2)O1 + ClCl ⇌ O=C1CCC(c2ccc(Cl)cc2)O1 + Cl | chlorination of the aromatic ring | -29.1 | -28.6 |
| O=C1CCC(c2ccccc2)O1 + ClCl ⇌ O=C1CCC(c2cccc(Cl)c2)O1 + Cl | chlorination of the aromatic ring | -29.3 | -28.6 |
| O=C1CCC(c2ccccc2)O1 + ClCl ⇌ O=C1OC(c2ccccc2)CC1Cl + Cl | chlorination of a saturated carbon | -26.1 | -25.6 |
| O=C1CCC(c2ccccc2)O1 + O[N+](=O)[O-] ⇌ O=C1CCC(c2ccccc2[N+](=O)[O-])O1 + O | nitration of the aromatic ring with nitric acid | -28.4 | -26.7 |
| O=C1OC(Br)CC1C(F)(F)F + ClCl ⇌ O=C1OC(Br)CC1(Cl)C(F)(F)F + Cl | chlorination of a saturated carbon | -20.8 | -20.0 |
| O=C1OC(Br)CC1C(F)(F)F + N ⇌ NC1CC(C(F)(F)F)C(=O)O1 + Br | exchange of bromine for amino | -3.8 | -3.2 |
| O=C1OC(Br)CC1C(F)(F)F + C ⇌ CC1CC(Br)OC1=O + FC(F)F | exchange of groups with methane | 3.1 | 1.3 |
| O=C1OC(Br)CC1C(F)(F)F ⇌ O=C1OC=CC1C(F)(F)F + Br | loss of hydrogen bromide | 17.1 | 6.2 |
| O=C1OC(Br)CC1C1CC1 + N ⇌ NC1CC(C2CC2)C(=O)O1 + Br | exchange of bromine for amino | -2.6 | -1.5 |
| O=C1OC(Br)CC1C1CC1 + [H][H] ⇌ CC(C)C1CC(Br)OC1=O | opening of the three-membered ring with hydrogen | -38.1 | -30.0 |
| O=C1OC(Br)CC1C1CC1 + Cl ⇌ O=C1OC(Cl)CC1C1CC1 + Br | exchange of bromine for chlorine | 1.2 | 1.2 |
| O=C1OC(Br)CC1C1CC1 + ClCl ⇌ O=C1OC(Br)CC1(Cl)C1CC1 + Cl | chlorination of a saturated carbon | -26.1 | -25.0 |